## Calculated bonds broken and formed (gas phase, 298.15 K, bond dissociation enthalpies in kcal/mol, machine-learned potential, ±0.5 kcal/mol)

NCCOC(=O)C(O)F + hydrogen bromide (Br) -> OC(F)Br + NCCOC=O: ΔH 8.8 kcal/mol
  broken: C-C in NCCOC(=O)C(O)F 90.3, Br-H in hydrogen bromide (Br) 87.2
  formed: C-Br in OC(F)Br 69.8, C-H in NCCOC=O 98.9